Distorted molecules, calculated positions (Å) and forces (eV/Å, ±0.009). Atoms in the order of the SMILES, hydrogens last

O=C(/C=C\c1ccncc1)OCCCl

Energy above the relaxed shape: 7.044 eV

atom x y z Fx Fy Fz
O1 -2.193 -2.130 0.876 -2.594 -1.638 0.948
C2 -1.514 -1.186 0.780 3.010 1.801 -1.153
C3 -1.792 0.272 1.362 -13.788 -20.430 1.820
C4 -1.131 1.183 1.272 10.467 20.730 1.617
C5 0.075 1.726 0.582 1.305 -1.785 1.167
C6 0.331 1.353 -0.734 -5.762 -1.012 1.796
C7 1.457 1.820 -1.235 3.148 -0.674 -8.412
N8 2.441 2.404 -0.745 1.609 2.381 6.079
C9 2.201 2.643 0.712 10.255 2.832 -8.099
C10 1.239 2.406 1.395 -11.713 -4.891 -0.538
O11 -0.276 -1.381 0.131 -1.301 6.347 3.639
C12 0.102 -2.570 -0.242 1.977 -2.503 -4.113
C13 -0.622 -2.736 -1.630 0.225 -0.265 0.046
Cl14 -0.193 -1.530 -2.884 0.453 -0.061 0.272
H15 -2.874 0.021 2.002 3.301 1.372 -1.666
H16 -1.516 2.109 2.050 0.827 -2.126 -2.069
H17 -0.450 0.827 -1.442 1.720 1.067 1.871
H18 1.746 1.690 -2.389 -1.469 -0.282 2.072
H19 2.993 3.186 1.160 1.120 0.229 0.134
H20 1.175 2.591 2.370 -0.611 0.737 3.693
H21 1.311 -2.517 -0.393 -2.968 -0.448 0.302
H22 -0.203 -3.397 0.387 0.040 -0.148 0.332
H23 -1.706 -2.692 -1.685 -0.040 0.266 1.166
H24 -0.430 -3.685 -2.019 0.790 -1.498 -0.902

Bond to hydrogen, length, relaxed length, force on H away from its neighbour:
C3–H15 1.282 1.081 -3.887
C4–H16 1.269 1.085 -3.070
C6–H17 1.178 1.078 -2.741
C7–H18 1.197 1.082 -2.322
C9–H19 1.060 1.082 1.011
C10–H20 0.994 1.082 3.797
C12–H21 1.220 1.086 -2.999
C12–H22 1.083 1.090 0.295
C13–H23 1.086 1.084 -0.008
C13–H24 1.043 1.087 1.844

N#CCc1cc(CO)on1

Energy above the relaxed shape: 1.192 eV

atom x y z Fx Fy Fz
N1 -3.406 -1.541 -1.535 4.294 -1.268 1.923
C2 -2.349 -1.870 -1.056 -7.151 1.949 -2.854
C3 -1.128 -2.257 -0.536 4.036 0.643 0.373
C4 -0.359 -0.993 0.045 -0.618 -2.730 -0.836
C5 -0.242 0.280 -0.527 1.644 0.152 2.816
C6 0.583 0.893 0.498 -3.486 1.795 -6.586
C7 1.092 2.300 0.508 0.469 -2.384 -0.798
O8 2.473 2.258 0.335 1.283 -0.134 1.301
O9 0.855 0.044 1.368 2.615 -0.032 4.446
N10 0.329 -1.160 1.179 -1.680 -1.176 -1.622
H11 -0.564 -2.745 -1.386 -0.203 0.649 0.956
H12 -1.194 -2.991 0.242 -0.235 -0.322 0.448
H13 -0.623 0.582 -1.480 -0.060 0.486 0.040
H14 0.787 2.715 1.393 -0.472 1.457 2.352
H15 0.670 2.849 -0.290 -0.473 0.365 -0.883
H16 2.807 1.822 1.152 0.034 0.551 -1.080

Bond to hydrogen, length, relaxed length, force on H away from its neighbour:
C3–H11 1.131 1.089 -1.100
C3–H12 1.072 1.088 0.560
C5–H13 1.070 1.074 0.123
C7–H14 1.024 1.092 2.764
C7–H15 1.057 1.087 1.046
O8–H16 0.984 0.960 -1.129

Cc1ccc(C(=O)/C=C\CO)cc1

Energy above the relaxed shape: 1.795 eV

atom x y z Fx Fy Fz
C1 1.256 -2.833 -3.302 -0.400 -0.356 3.177
C2 0.774 -1.800 -2.199 1.109 -1.989 -3.630
C3 0.394 -0.548 -2.581 -0.223 0.748 0.652
C4 0.000 0.341 -1.572 -0.532 2.710 -5.272
C5 -0.125 -0.038 -0.304 0.695 -0.312 2.008
C6 -0.532 0.982 0.634 -1.360 0.132 1.746
O7 -0.697 2.152 0.365 0.475 1.031 -1.086
C8 -0.935 0.576 1.986 0.184 -0.258 0.957
C9 -0.870 1.394 3.055 -2.151 -5.721 2.605
C10 -0.421 2.686 3.163 1.989 5.449 -3.521
O11 -1.360 3.625 2.604 -0.461 1.015 4.206
C12 0.282 -1.309 0.108 -0.047 0.865 -2.991
C13 0.741 -2.143 -0.909 0.187 -4.007 4.669
H14 1.907 -3.616 -2.815 -0.504 0.970 -0.560
H15 1.784 -2.308 -4.043 0.639 0.451 -1.070
H16 0.409 -3.373 -3.699 -0.263 0.077 -0.305
H17 0.408 -0.324 -3.629 -0.021 0.530 -0.185
H18 -0.280 1.407 -1.959 0.441 -2.002 1.315
H19 -1.304 -0.428 2.150 -0.004 0.005 -0.073
H20 -1.241 0.928 4.085 0.664 0.796 -2.320
H21 -0.218 3.095 4.098 0.055 0.012 1.856
H22 0.500 2.918 2.567 -0.231 -0.855 0.453
H23 -1.470 3.516 1.713 0.030 -0.984 -3.388
H24 0.219 -1.577 1.096 0.010 -0.814 1.994
H25 0.992 -3.251 -0.532 -0.282 2.508 -1.238

Bond to hydrogen, length, relaxed length, force on H away from its neighbour:
C1–H14 1.129 1.089 -1.205
C1–H15 1.050 1.089 1.301
C1–H16 1.080 1.091 0.280
C3–H17 1.072 1.082 0.291
C4–H18 1.168 1.081 -2.368
C8–H19 1.082 1.082 -0.014
C9–H20 1.190 1.084 -2.527
C10–H21 1.041 1.087 1.683
C10–H22 1.121 1.094 -0.607
O11–H23 0.904 0.965 3.453
C12–H24 1.026 1.080 2.133
C13–H25 1.197 1.083 -2.771